Reaction enthalpies from bond strengths, computed (gas phase, 298.15 K, bond dissociation enthalpies in kJ/mol, from a machine-learned potential, ±1.9 kJ/mol)

COC(C)CCC=O + hydrogen ([H][H]) → propanal (CCC=O) + CCOC: ΔH -26.8 kJ/mol
  broken: C-C in COC(C)CCC=O 360.5, H-H in hydrogen ([H][H]) 435.4
  formed: C-H in propanal (CCC=O) 425.4, C-H in CCOC 397.3